Calculated geometry of CC(=O)OCC[C@H](Br)C=O, C6H9BrO3 (gas phase, Å, at the energy minimum):

19
CC(=O)OCC[C@H](Br)C=O C6H9BrO3
C 1.13 -1.22 -0.80
H 0.22 -0.48 3.15
H 0.79 -0.54 -2.78
H -1.92 1.35 -0.06
C -0.55 0.55 -1.51
O -0.05 2.03 1.23
O -0.72 -0.08 0.83
C -0.02 0.86 1.51
C -1.46 0.40 -0.30
Br -1.04 -2.16 -2.38
H -1.14 0.89 -2.35
H -2.23 -0.36 -0.47
O 2.13 -0.61 -0.54
H 1.19 1.01 3.24
H 1.64 -0.29 2.13
C 0.81 0.24 2.59
H 0.20 1.31 -1.29
H 0.84 -2.14 -0.28
C 0.19 -0.73 -1.90

Rotational constants (GHz): 1.839, 0.506, 0.463